Geometry (computed, gas phase, Å, at the energy minimum)

38
C11H16ClN3O6S
C -3.436 2.533 -2.534
C 0.980 -2.646 1.119
O 0.612 -1.193 -3.786
N 2.880 -1.678 2.308
H 3.656 -1.013 3.906
O 3.285 -0.578 3.134
C -0.357 -0.152 -2.116
O 0.157 0.399 3.658
H -2.165 -0.209 -0.196
Cl -1.886 1.646 1.185
H -0.116 -1.999 -0.630
C 0.896 -0.253 1.536
H 0.792 -3.585 1.633
N 0.769 0.779 2.671
N 0.716 -0.215 -2.795
H -1.157 -2.693 0.600
C -0.503 -0.681 1.068
O -0.953 3.104 -1.888
C -0.278 -2.071 0.442
S 1.940 0.313 0.208
H -1.097 -0.804 1.976
C -1.346 1.996 -1.653
C 0.832 1.489 -0.591
H 0.974 -1.711 3.078
O 1.241 1.885 2.519
H -3.552 3.370 -1.850
H 1.375 1.852 -1.459
C 1.454 -1.581 2.108
H -4.383 2.031 -2.693
C -1.271 0.289 0.175
H -1.208 -0.786 -2.352
H 3.354 -1.505 1.425
C -0.497 0.881 -1.023
H 1.469 -1.147 -4.217
O -2.571 1.546 -1.953
H 0.657 2.325 0.081
H -3.022 2.887 -3.473
H 1.759 -2.827 0.379

Structure: COC(=O)[C@@]1(/C=N/O)CS[C@@]2([N+](=O)[O-])[C@H](CC[C@H]2NO)[C@H]1Cl

38
C11H16ClN3O6S
N 2.670 0.882 -1.137
C 0.542 1.815 0.432
C 0.163 -1.862 2.308
O -0.456 1.768 -3.098
H -0.341 2.362 0.755
H 1.163 -1.651 2.683
C 0.279 -2.064 -0.109
H -0.037 3.432 -4.268
N -1.606 0.014 2.317
H -1.710 -1.420 0.259
C -0.852 2.741 -4.076
H -0.709 -3.474 1.184
O -0.068 3.461 -1.671
C -0.726 -0.950 0.189
C -0.350 -0.526 1.621
O -0.575 -1.408 4.460
C 1.514 0.531 -1.532
O -2.562 -0.755 2.335
O -1.604 1.135 2.772
S 1.015 0.617 1.689
C 0.288 1.178 -0.929
O 3.660 0.208 -1.854
C -0.853 0.145 -0.864
Cl -2.404 1.022 -0.602
H 4.468 0.539 -1.457
H -0.962 -0.321 -1.841
H -1.560 -2.460 3.161
N -0.580 -2.400 3.421
C -0.107 2.287 -1.913
C 0.214 -2.889 1.171
H 1.373 2.512 0.368
H -0.189 -1.876 5.203
H 0.001 -2.632 -0.996
H -1.096 2.173 -4.966
H 1.282 -1.663 -0.251
H 1.046 -3.576 1.296
H -1.718 3.291 -3.719
H 1.390 -0.186 -2.340

Structure: COC(=O)[C@@]1(/C=N/O)CS[C@]2([N+](=O)[O-])[C@@H](NO)CC[C@@H]2[C@H]1Cl

38
C11H16ClN3O6S
C 2.735 -0.913 -1.898
N -2.969 2.239 0.425
S 0.918 0.264 1.560
H 4.782 -0.392 -0.351
O -4.228 2.755 0.111
H -3.538 -2.708 2.087
H -3.545 -1.703 3.565
C 1.487 0.204 -0.138
C -1.893 -1.052 0.890
N 3.975 0.154 -0.072
H -4.181 3.649 0.456
Cl -1.902 -0.775 -2.287
C -2.960 -2.036 2.716
C 2.779 -0.596 -0.394
C -2.863 1.039 0.020
H 0.340 -1.488 -0.501
C 1.250 -0.878 -2.325
H -1.156 1.228 2.133
H 2.692 -1.505 0.212
C 0.493 -0.549 -1.032
H 0.913 -1.835 -2.715
H -0.758 1.116 -1.574
H 3.201 -1.876 -2.097
O 2.236 2.430 0.173
C -1.567 0.292 0.229
O 4.089 0.227 1.353
H -0.451 2.072 0.767
O -1.548 -2.140 0.515
H -2.054 -2.539 3.043
C -0.862 0.125 -1.135
H 3.302 -0.148 -2.428
C -0.650 1.084 1.182
H 3.866 1.147 1.527
H 1.082 -0.124 -3.087
O -2.628 -0.844 1.990
O 1.529 1.892 -1.795
N 1.765 1.641 -0.623
H -3.679 0.545 -0.499

Structure: COC(=O)[C@@]1(/C=N/O)CS[C@]2([N+](=O)[O-])[C@H](CC[C@H]2NO)[C@H]1Cl

38
C11H16ClN3O6S
C -0.910 -0.409 -1.608
H 2.195 -0.166 2.467
H 0.042 0.369 1.443
H 1.730 -0.609 -0.902
O -2.938 -1.259 2.553
S -1.759 -1.206 -0.221
C 1.185 0.136 -0.332
C 0.070 0.716 -1.229
N -1.874 2.021 -0.697
H 1.092 -2.649 3.304
C 0.689 -1.685 3.009
C -0.682 -1.864 2.316
H -3.255 3.166 -0.201
H 2.303 2.673 -3.946
Cl 2.393 1.420 0.038
C 1.236 2.858 -4.024
C 0.637 -0.415 0.965
H 2.315 -1.654 1.541
H 0.840 2.324 -4.883
N -1.594 -0.846 2.828
H 0.561 -1.085 3.911
N 0.367 -2.811 0.275
C 1.613 -0.959 2.006
H -1.548 -0.890 3.840
H -1.101 -2.860 2.439
H -0.379 -1.157 -2.189
O 0.575 2.422 -2.826
O 1.390 0.367 -3.214
H 1.028 3.918 -4.097
H -0.022 2.622 -0.044
C 0.758 1.135 -2.536
O 0.849 -2.706 -0.843
O 0.425 -3.816 0.961
C -0.616 1.887 -0.578
C -0.362 -1.572 0.834
H -3.225 -0.612 1.902
H -1.722 0.007 -2.203
O -2.306 3.188 -0.059

Structure: COC(=O)[C@@]1(/C=N/O)CS[C@]2([N+](=O)[O-])[C@H](NO)CC[C@H]2[C@@H]1Cl

33
C16H15ClO
H 0.065 -3.859 0.261
C 0.537 -3.033 0.778
C -0.286 2.903 -1.641
C 1.961 -2.214 2.516
H 2.611 -2.390 3.364
C 0.610 0.759 0.548
C -1.685 1.773 0.123
H -2.680 1.907 0.532
C 1.732 -0.908 2.086
O -1.168 0.872 2.196
C 1.370 -3.294 1.871
C 0.905 -0.652 0.997
C 1.621 -4.705 2.319
C -2.296 2.497 -3.516
H 1.321 1.442 1.020
C -2.462 2.072 -2.206
C 0.306 -1.735 0.348
H -0.351 -1.552 -0.493
C -0.791 1.166 0.916
H 2.146 -4.727 3.272
C -1.109 3.118 -3.881
H 2.226 -5.243 1.589
H -3.385 1.585 -1.920
H 0.482 3.110 -0.909
H 0.736 0.844 -0.529
H -0.590 0.180 2.535
C -1.457 2.246 -1.247
H 0.803 3.840 -3.244
H 2.209 -0.082 2.599
C -0.103 3.332 -2.950
H -3.075 2.350 -4.250
H 0.685 -5.251 2.433
Cl -0.889 3.650 -5.515

Structure: Cc1ccc(C/C(O)=C\c2ccc(Cl)cc2)cc1